A distorted molecule, computed positions (Å) and forces (eV/Å, ±0.009). Atoms in the order of the SMILES, hydrogens last

CS/C=C/C(=O)CC(F)(F)F

Energy above the relaxed shape: 1.44 eV

atom x y z Fx Fy Fz
C1 -2.18 -0.38 3.32 -2.17 -4.73 0.75
S2 -1.23 -1.52 2.16 -0.47 1.47 0.58
C3 -0.94 -0.37 0.91 -2.20 3.37 2.04
C4 -0.18 -0.47 -0.16 2.38 -6.48 2.03
C5 -0.01 0.47 -1.09 -0.72 8.03 -4.38
O6 -0.58 1.63 -1.05 1.00 -2.99 0.34
C7 0.88 0.33 -2.33 1.05 -3.20 2.13
C8 2.38 0.32 -1.90 -0.59 0.62 -2.21
F9 3.15 0.22 -3.02 -0.33 -0.13 0.65
F10 2.71 1.51 -1.36 -0.02 -0.70 0.46
F11 2.73 -0.69 -1.11 -0.10 0.46 0.24
H12 -1.67 0.44 3.68 1.36 1.66 0.46
H13 -3.15 -0.14 2.85 0.51 0.17 0.00
H14 -2.48 -1.09 4.24 0.84 1.66 -2.01
H15 -1.41 0.72 1.05 0.63 -2.47 -0.27
H16 0.47 -1.42 -0.19 -1.21 1.50 -0.45
H17 0.67 -0.68 -2.77 0.39 0.51 0.15
H18 0.74 1.04 -3.09 -0.34 1.25 -0.49

Bond to hydrogen, length, relaxed length, force on H away from its neighbour:
C1–H12 1.03 1.09 2.15
C1–H13 1.10 1.08 -0.41
C1–H14 1.20 1.09 -2.73
C3–H15 1.20 1.08 -2.53
C4–H16 1.15 1.08 -1.91
C7–H17 1.12 1.08 -0.59
C7–H18 1.05 1.09 1.25